**Geometry, calculated (isolated molecules, Å, at the energy minimum)**

17
C7H9F
H 1.384 3.710 -1.326
C -1.033 -3.752 0.387
H 0.628 -2.803 1.252
H -0.362 3.383 -1.246
H -0.814 -4.721 0.809
C 0.834 2.065 -0.068
C 0.296 -0.310 0.297
C 0.039 1.002 -0.256
C 0.567 3.392 -0.678
H -1.379 -1.258 -0.547
H 1.179 -0.425 0.917
H -1.912 -3.665 -0.237
H 1.726 1.976 0.541
C -0.498 -1.375 0.077
C -0.248 -2.692 0.623
H -0.855 1.112 -0.863
F 0.449 4.361 0.317

Structure: C=C/C=C/C=C/CF